## Isomers of C15H23NOS, calculated (isolated molecules, 298.15 K, from a machine-learned potential, ±3 kJ/mol)

isomer,enthalpy above the lowest of these (kJ/mol)
CO[C@H]1C[C@H]2C[C@]3(SC)CC[C@@H]3[C@@H](C)[C@@H]2[C@@H]1C#N,173.3
CC(C)(C)c1ccc([C@H](O)[C@@H]2CCCSC2)cn1,44.5
CC(C)(C)C[C@H](S)C(=O)NCCc1ccccc1,0.0